# Isomers, computed (isolated molecules, 298.15 K)

## C8H11F3O (±0.2 kcal/mol)

isomer: enthalpy above the lowest of these (kcal/mol)
- C=C[C@@H]1CCC[C@H](C(F)(F)F)O1: 0.0
- C=C[C@@H]1CCC[C@@H](C(F)(F)F)O1: 2.4

## C11H12ClNO (±0.6 kcal/mol)

- C=C[C@@H](O)N/C=C/c1ccc(Cl)cc1: 0.0
- C=C[C@@H](Cl)O/C=C\c1ccc(N)cc1: 3.7
- C=C[C@@H](N/C=C\Cl)Oc1ccccc1: 10.0
- C=C[C@@H](CCl)O/C=C\c1ccncc1: 11.3

## C13H22N2O2 (±0.3 kcal/mol)

- NC(=O)N1C[C@@H]2CC[C@@]23C[C@H](CCO)C[C@H]3C1: 0.0
- NC(=O)N1C[C@H]2CC[C@@]23C[C@@H](CCO)C[C@H]3C1: 8.1
- NC(=O)N1C[C@@H]2CC[C@]23C[C@H](CCO)C[C@H]3C1: 38.9
- NC(=O)N1C[C@@H]2CC[C@]23C[C@@H](CCO)C[C@H]3C1: 39.6